# Computed heats of reaction (gas phase, 298.15 K, ±4 kJ/mol)

reaction	type	ΔH (kJ/mol)
COc1ccc(CC(=O)OP(=O)(O)O)cc1 + methane (C) ⇌ CCc1ccc(OC)cc1 + O=COP(=O)(O)O	exchange of groups with methane	44
COc1ccc(CC(=O)OP(=O)(O)O)cc1 + chlorine (ClCl) ⇌ O=C(Cc1ccc(OCCl)cc1)OP(=O)(O)O + hydrogen chloride (Cl)	chlorination of a saturated carbon	-125
COc1ccc(CC(=O)OP(=O)(O)O)cc1 + nitric acid (O[N+](=O)[O-]) ⇌ COc1ccc(CC(=O)OP(=O)(O)O)c([N+](=O)[O-])c1 + water (O)	nitration of the aromatic ring with nitric acid	-125
COc1ccc(CC(=O)OP(=O)(O)O)cc1 + chlorine (ClCl) ⇌ COc1ccc(C(Cl)C(=O)OP(=O)(O)O)cc1 + hydrogen chloride (Cl)	chlorination of a saturated carbon	-104
COc1ccc(CC(=O)OP(=O)(O)O)cc1 + methane (C) ⇌ acetyl phosphate (CC(=O)OP(=O)(O)O) + COc1ccc(C)cc1	exchange of groups with methane	7
COc1ccc(CC(=O)OP(=O)(O)O)cc1 + chlorine (ClCl) ⇌ COc1ccc(CC(=O)OP(=O)(O)O)c(Cl)c1 + hydrogen chloride (Cl)	chlorination of the aromatic ring	-126
COc1ccc(CC(=O)OP(=O)(O)O)cc1 + chlorine (ClCl) ⇌ COc1ccc(CC(=O)OP(=O)(O)O)cc1Cl + hydrogen chloride (Cl)	chlorination of the aromatic ring	-115
COc1ccc(CC(=O)OP(=O)(O)O)cc1 + water (O) ⇌ COc1ccc(CC(=O)O)cc1 + phosphoric acid (O=P(O)(O)O)	hydrolysis of the phosphate	-15
COCC(O)CC(C)(C)C + methane (C) ⇌ CCC(C)(C)C + COCCO	exchange of groups with methane	25
COCC(O)CC(C)(C)C + chlorine (ClCl) ⇌ COCC(O)(Cl)CC(C)(C)C + hydrogen chloride (Cl)	chlorination of a saturated carbon	-129
COCC(O)CC(C)(C)C ⇌ COCC(=O)CC(C)(C)C + hydrogen ([H][H])	loss of hydrogen from the alcohol	69
COCC(O)CC(C)(C)C ⇌ COCC=CC(C)(C)C + water (O)	loss of water	47
COCC(O)CC(C)(C)C + chlorine (ClCl) ⇌ COCC(O)CC(C)(C)CCl + hydrogen chloride (Cl)	chlorination of a saturated carbon	-125
COCC(O)CC(C)(C)C ⇌ COC=CCC(C)(C)C + water (O)	loss of water	30
C#CCOC(=O)c1cccc(C(F)(F)F)c1 + chlorine (ClCl) ⇌ C#CC(Cl)OC(=O)c1cccc(C(F)(F)F)c1 + hydrogen chloride (Cl)	chlorination of a saturated carbon	-109
C#CCOC(=O)c1cccc(C(F)(F)F)c1 + chlorine (ClCl) ⇌ C#CCOC(=O)c1ccc(Cl)c(C(F)(F)F)c1 + hydrogen chloride (Cl)	chlorination of the aromatic ring	-109
C#CCOC(=O)c1cccc(C(F)(F)F)c1 + hydrogen ([H][H]) ⇌ C=CCOC(=O)c1cccc(C(F)(F)F)c1	hydrogenation of the C#C bond to C=C	-181
C#CCOC(=O)c1cccc(C(F)(F)F)c1 + methane (C) ⇌ acetylene (C#C) + CCOC(=O)c1cccc(C(F)(F)F)c1	exchange of groups with methane	8
C#CCOC(=O)c1cccc(C(F)(F)F)c1 + nitric acid (O[N+](=O)[O-]) ⇌ C#CCOC(=O)c1cccc(C(F)(F)F)c1[N+](=O)[O-] + water (O)	nitration of the aromatic ring with nitric acid	-72
C#CCOC(=O)c1cccc(C(F)(F)F)c1 + nitric acid (O[N+](=O)[O-]) ⇌ C#CCOC(=O)c1cc([N+](=O)[O-])cc(C(F)(F)F)c1 + water (O)	nitration of the aromatic ring with nitric acid	-114
C#CCOC(=O)c1cccc(C(F)(F)F)c1 + water (O) ⇌ hydroxymethylacetylene (C#CCO) + O=C(O)c1cccc(C(F)(F)F)c1	hydrolysis of the C(=O)-O bond	14
C#CCOC(=O)c1cccc(C(F)(F)F)c1 + chlorine (ClCl) ⇌ C#CCOC(=O)c1cccc(C(F)(F)F)c1Cl + hydrogen chloride (Cl)	chlorination of the aromatic ring	-84